Proton affinities of C=CC(SC#N)[Si](C)(C)C, calculated (isolated molecules, 298.15 K, ±0.5 kcal/mol)

ion formed	atom	proton affinity (kcal/mol)
C=CC(SC#[NH+])[Si](C)(C)C	N	199.8
C=CC([SH+]C#N)[Si](C)(C)C	S	177.5